Reaction enthalpies from bond strengths, calculated (gas phase, 298.15 K, bond dissociation enthalpies in kcal/mol, ±0.5 kcal/mol)

CC(C)c1c[nH]nn1 + CCl -> C + CC(C)(Cl)c1c[nH]nn1; broken H-C in CC(C)c1c[nH]nn1 87.7, C-Cl in CCl 83.6; formed H-C in C 104.7, C-Cl in CC(C)(Cl)c1c[nH]nn1 75.0; ΔH 171.3 - 179.7 = -8.4 kcal/mol

N#Cc1cc[nH]n1 + CCl -> Cc1cc(C#N)n[nH]1 + Cl; broken C-H in N#Cc1cc[nH]n1 120.5, C-Cl in CCl 83.6; formed C-C in Cc1cc(C#N)n[nH]1 112.7, H-Cl in Cl 103.0; ΔH 204.1 - 215.7 = -11.6 kcal/mol

N#CC(N)CCl + ClCl -> NCl + N#CC(Cl)CCl; broken N-C in N#CC(N)CCl 79.1, Cl-Cl in ClCl 57.8; formed N-Cl in NCl 61.3, C-Cl in N#CC(Cl)CCl 71.3; ΔH 136.9 - 132.6 = 4.3 kcal/mol

CN(C=CCO)CC=O + N -> NC=O + CN(C)C=CCO; broken C-C in CN(C=CCO)CC=O 72.5, N-H in N 107.2; formed C-N in NC=O 99.4, C-H in CN(C)C=CCO 91.0; ΔH 179.7 - 190.4 = -10.7 kcal/mol